Calculated geometry and vibrations (gas phase, Å, at the energy minimum)

CC(C)C#CCS(C)(=O)=O, C7H12O2S:

22
CC(C)C#CCS(C)(=O)=O C7H12O2S
H 1.9723 1.2523 2.9406
H -0.8902 -1.9466 -2.7200
O 3.2599 2.6462 0.8084
C -0.6278 0.0133 -0.8622
S 2.4123 1.4967 0.6896
C 1.3320 1.4483 2.0839
H -1.2454 -1.8534 1.0327
C -1.1837 -2.2302 -1.7117
H 1.9753 1.8273 -1.5499
C -2.0899 -1.4196 0.4976
H -0.3234 -2.6832 -1.2205
H 0.9243 2.8340 -0.5425
H -1.9774 -2.9737 -1.7755
H -2.8855 -2.1626 0.4537
H 0.6137 0.6455 1.9477
H -2.4493 -0.5600 1.0604
C -1.6673 -1.0182 -0.9160
C 0.2504 0.8390 -0.8072
C 1.3084 1.8250 -0.6867
H -2.5317 -0.5876 -1.4271
O 2.9805 0.1949 0.5153
H 0.8425 2.4124 2.1894

Vibrational wavenumbers, cm⁻¹: 7, 45, 50, 119, 170, 193, 233, 255, 268, 285, 303, 316, 350, 394, 461, 507, 531, 556, 695, 718, 784, 898, 905, 937, 974, 978, 988, 1078, 1142, 1158, 1166, 1199, 1220, 1285, 1336, 1351, 1364, 1385, 1403, 1423, 1446, 1461, 1464, 1495, 1498, 1508, 1518, 2313, 3038, 3040, 3043, 3062, 3064, 3118, 3120, 3123, 3125, 3132, 3170, 3180
Zero-point energy: 4.919 eV
Entropy at 298.15 K (vibrations below 60 cm^-1 counted as 60): 456.1 J/(mol K)
Rotational constants (GHz): 2.491, 0.509, 0.491

C=C[C@@H]1CCSCS1, C6H10S2:

18
C=C[C@@H]1CCSCS1 C6H10S2
H -2.4006 0.7043 0.5419
C 2.0834 1.0029 0.7685
H -1.8677 0.8693 -2.4747
C -0.2308 -1.0636 0.4475
H 0.0720 0.2543 -1.2322
H 1.2391 -2.5638 0.9383
C -2.4226 0.9055 -1.5465
H 2.6661 1.7335 1.3255
C -1.8309 0.6563 -0.3803
H 2.4957 0.9245 -0.2380
H -0.6613 -1.0107 1.4487
S 0.4018 1.6465 0.6877
C 1.2074 -1.5546 0.5303
H 1.6593 -1.5865 -0.4637
H -0.8099 -1.7903 -0.1298
H -3.4725 1.1526 -1.6025
S 2.2586 -0.5720 1.6195
C -0.3872 0.2919 -0.2402

Vibrational wavenumbers, cm⁻¹: 73, 83, 200, 237, 249, 277, 339, 364, 442, 491, 633, 668, 702, 742, 779, 807, 876, 944, 954, 975, 1017, 1025, 1076, 1143, 1152, 1180, 1219, 1237, 1267, 1307, 1320, 1332, 1384, 1434, 1462, 1469, 1473, 1691, 3022, 3030, 3035, 3047, 3086, 3107, 3128, 3144, 3154, 3240
Zero-point energy: 4.030 eV
Entropy at 298.15 K (vibrations below 60 cm^-1 counted as 60): 385.3 J/(mol K)
Rotational constants (GHz): 2.830, 0.982, 0.783

COC(=O)c1cncc(/C(C#C/C=N/O)=C/CN)c1, C13H13N3O3:

32
COC(=O)c1cncc(/C(C#C/C=N/O)=C/CN)c1 C13H13N3O3
C 0.1326 -1.8259 -1.2332
C 4.0936 1.4591 4.3403
C 1.3857 0.8638 1.9501
H 4.0390 2.1724 5.1540
H -3.7434 0.2069 -4.2040
C -1.5062 -0.1522 -1.8188
H 4.9051 1.7079 3.6620
H -1.5557 -3.8870 -1.3733
H 1.9034 -0.5799 0.4723
C -0.1070 0.1862 0.2016
C 1.1278 0.0806 0.8335
C -0.4641 -0.6442 -0.9731
H -0.0696 -4.5385 -1.4152
C -2.4049 0.3009 -2.4926
H -5.4326 2.9501 -3.6197
C -1.0143 1.1139 0.7255
C 0.4019 1.7445 2.3975
C 2.7090 0.7341 2.6124
H 0.6942 -2.9227 -2.9674
N -0.7802 1.8750 1.7959
H -0.9236 -2.2496 -3.0340
H -1.9787 1.2448 0.2514
O 2.8348 1.5544 3.6634
C -0.2030 -2.7323 -2.3766
O -5.0556 2.1295 -3.9455
H 0.5794 2.3671 3.2624
N -0.7473 -4.0274 -1.9657
C -3.4568 0.7705 -3.3214
N -4.0616 1.8584 -3.0109
H 4.2409 0.4514 4.7189
O 3.5737 -0.0250 2.2496
H 0.8839 -2.1867 -0.5394

Vibrational wavenumbers, cm⁻¹: 16, 29, 34, 39, 44, 75, 93, 105, 112, 152, 158, 166, 182, 209, 231, 264, 276, 331, 357, 371, 397, 420, 431, 435, 439, 466, 492, 521, 587, 645, 647, 695, 717, 765, 783, 845, 860, 871, 914, 934, 938, 970, 972, 993, 1004, 1040, 1045, 1072, 1096, 1143, 1162, 1186, 1188, 1205, 1228, 1262, 1281, 1289, 1338, 1347, 1355, 1385, 1391, 1448, 1457, 1478, 1494, 1497, 1498, 1508, 1612, 1635, 1647, 1658, 1664, 1780, 2271, 3053, 3068, 3110, 3141, 3152, 3157, 3182, 3184, 3205, 3207, 3498, 3585, 3837
Zero-point energy: 6.697 eV
Entropy at 298.15 K (vibrations below 60 cm^-1 counted as 60): 607.5 J/(mol K)
Rotational constants (GHz): 0.551, 0.156, 0.125

COC(=O)c1cncc(/C(C#C/C=N/O)=C\CN)c1, C13H13N3O3:

32
COC(=O)c1cncc(/C(C#C/C=N/O)=C\CN)c1 C13H13N3O3
C -1.8813 1.5999 -3.5448
C -0.3270 -0.1126 0.7428
C 2.0591 0.1169 2.0571
O 4.4123 0.0579 0.6360
N -2.9763 1.6064 -4.2130
C -0.2225 0.0698 2.1271
C -1.8377 0.9534 -2.2826
H 2.9898 0.1997 2.5998
H -0.9900 2.0824 -3.9343
H -3.3201 -2.6112 1.6292
C -1.6424 -0.2283 0.0709
C 3.3177 -0.0708 -0.1264
H -4.2085 -0.5205 2.6450
C 0.8515 -0.1416 0.0057
H -1.1209 0.1495 2.7277
H -1.7410 -2.0038 2.1147
H 6.4240 0.1488 0.6499
N -3.3092 -0.8954 2.9190
H 5.6728 0.8332 -0.8197
C -2.7029 -0.9052 0.5582
H -3.6096 -0.8853 -0.0353
C -2.7466 -1.6996 1.8256
H -3.4734 -1.4806 3.7283
H 5.7508 -0.9234 -0.6106
O -2.7927 2.2906 -5.4123
C 5.6448 0.0260 -0.0929
H -3.6609 2.2374 -5.8183
O 3.3511 -0.2033 -1.3247
C -1.7559 0.4147 -1.2010
C 2.0654 -0.0308 0.6713
H 0.8412 -0.2494 -1.0705
N 0.9386 0.1751 2.7781

Vibrational wavenumbers, cm⁻¹: 23, 30, 36, 43, 69, 84, 108, 116, 127, 138, 158, 160, 192, 221, 235, 258, 286, 320, 342, 369, 405, 422, 434, 446, 450, 468, 493, 514, 598, 624, 644, 669, 732, 773, 784, 844, 869, 896, 935, 948, 958, 969, 980, 1001, 1025, 1034, 1044, 1071, 1094, 1144, 1163, 1186, 1204, 1208, 1228, 1259, 1279, 1283, 1302, 1328, 1350, 1400, 1427, 1447, 1459, 1478, 1491, 1497, 1508, 1531, 1612, 1637, 1646, 1654, 1670, 1782, 2273, 3003, 3068, 3084, 3140, 3151, 3162, 3171, 3183, 3200, 3204, 3494, 3582, 3841
Zero-point energy: 6.706 eV
Entropy at 298.15 K (vibrations below 60 cm^-1 counted as 60): 602.4 J/(mol K)
Rotational constants (GHz): 0.353, 0.212, 0.138

COC(=O)c1cncc(/C(C#C/C=N\O)=C\CN)c1, C13H13N3O3:

32
COC(=O)c1cncc(/C(C#C/C=N\O)=C\CN)c1 C13H13N3O3
H 1.8651 -2.9286 -3.2974
H 1.7788 2.4473 5.2871
H 2.0802 -0.5848 -2.8212
N -4.0265 -1.2451 1.1749
H -2.9288 -0.7561 2.6076
H 1.2724 0.7349 5.2348
H -0.6529 -0.4617 0.8263
C 1.1679 1.3202 -1.3939
C -1.7913 -0.8650 -1.4455
H -0.6884 -1.6360 -3.6384
O -0.3153 0.2468 3.2279
O -2.7996 -0.8150 1.6571
C 0.7741 1.0697 1.2732
H 1.3061 1.4903 -2.4538
H 2.2396 2.6448 1.3706
H 1.4489 -0.2636 -4.4210
O 1.3025 1.7866 3.4457
C 1.6715 1.9876 0.7280
N 1.8600 2.1247 -0.5847
C 1.0814 1.7366 4.8599
C -2.8400 -1.1100 -0.8899
C 1.4001 -0.9618 -3.5828
H -4.9133 -1.7140 -0.5581
H 0.0568 2.0155 5.0903
C -0.0012 -1.0367 -3.0502
C 0.0676 0.2345 0.4193
C 0.5141 0.9712 2.7331
H 1.3449 -2.6087 -4.8020
C -3.9932 -1.3772 -0.1054
C -0.4750 -0.5310 -1.8923
C 0.2809 0.3338 -0.9537
N 1.9124 -2.2492 -4.0455

Vibrational wavenumbers, cm⁻¹: 27, 38, 43, 49, 67, 95, 102, 108, 126, 150, 162, 176, 187, 228, 241, 274, 300, 342, 370, 385, 392, 412, 439, 443, 463, 490, 506, 598, 614, 644, 666, 724, 738, 783, 787, 834, 858, 868, 886, 924, 940, 941, 977, 990, 995, 1030, 1043, 1080, 1107, 1154, 1159, 1184, 1186, 1205, 1228, 1261, 1276, 1318, 1322, 1347, 1360, 1372, 1395, 1399, 1459, 1475, 1485, 1489, 1497, 1508, 1611, 1630, 1645, 1664, 1665, 1776, 2262, 3043, 3067, 3104, 3150, 3150, 3179, 3183, 3204, 3208, 3215, 3501, 3588, 3828
Zero-point energy: 6.720 eV
Entropy at 298.15 K (vibrations below 60 cm^-1 counted as 60): 595.2 J/(mol K)
Rotational constants (GHz): 0.410, 0.267, 0.174

C#COB(O)c1cc2cnnc(S)c2o1, C8H5BN2O3S:

20
C#COB(O)c1cc2cnnc(S)c2o1 C8H5BN2O3S
H 0.7777 3.1650 0.5982
O 0.8683 -2.8499 0.5248
N -2.9773 2.2533 -1.9328
H -1.4678 -1.8064 -1.0131
S -0.0986 4.0070 0.0371
O 0.1827 0.7969 0.1492
H -3.4795 0.3162 -2.3129
O 2.0758 -0.9414 1.3501
N -2.1461 3.1437 -1.3559
C 3.7383 -2.4920 2.4074
C -1.1096 -0.8259 -0.7516
H 4.4631 -3.1132 2.8693
C -0.0008 -0.5672 -0.0047
C -1.0926 2.7450 -0.6584
C 2.9502 -1.7348 1.9072
H 1.5578 -3.3594 0.9656
B 1.0226 -1.5217 0.6505
C -1.6690 0.4487 -1.0962
C -0.8332 1.3813 -0.5161
C -2.7620 0.9547 -1.8175

Vibrational wavenumbers, cm⁻¹: 38, 57, 62, 115, 138, 145, 188, 236, 247, 269, 292, 364, 412, 430, 452, 510, 534, 565, 577, 598, 603, 620, 631, 647, 700, 724, 786, 857, 889, 914, 922, 949, 976, 1015, 1070, 1099, 1134, 1204, 1243, 1269, 1324, 1334, 1385, 1437, 1446, 1582, 1616, 1632, 2234, 2708, 3199, 3264, 3474, 3784
Zero-point energy: 3.403 eV
Entropy at 298.15 K (vibrations below 60 cm^-1 counted as 60): 484.6 J/(mol K)
Rotational constants (GHz): 1.123, 0.293, 0.233